Computed bond dissociation enthalpy by substituent (isolated molecules, 298.15 K, machine-learned potential, ±2 kJ/mol)

substituent      molecule                product                         bond dissociation enthalpy (kJ/mol)
chloro           CC(CCl)CCc1ccccc1       C[CH]CCl + [CH2]Cc1ccccc1       367
aminomethyl      CC(CCN)CCc1ccccc1       C[CH]CCN + [CH2]Cc1ccccc1       367
carboxy          CC(CCc1ccccc1)CC(=O)O   C[CH]CC(=O)O + [CH2]Cc1ccccc1   370
methoxycarbonyl  COC(=O)CC(C)CCc1ccccc1  C[CH]CC(=O)OC + [CH2]Cc1ccccc1  371
acetyl           CC(=O)CC(C)CCc1ccccc1   C[CH]CC(C)=O + [CH2]Cc1ccccc1   371
vinyl            C=CCC(C)CCc1ccccc1      C=CC[CH]C + [CH2]Cc1ccccc1      372
carbamoyl        CC(CCc1ccccc1)CC(N)=O   C[CH]CC(N)=O + [CH2]Cc1ccccc1   372
acetamido        CC(=O)NCC(C)CCc1ccccc1  C[CH]CNC(C)=O + [CH2]Cc1ccccc1  379